Reaction enthalpies from bond strengths, calculated (isolated molecules, 298.15 K, bond dissociation enthalpies in kcal/mol, machine-learned potential, ±0.6 kcal/mol)

O=C(O)C(=NO)c1snnc1O + methane (C) → COC(=O)C(=NO)c1snnc1O + hydrogen ([H][H]): ΔH 24.4 kcal/mol
  broken: O-H in O=C(O)C(=NO)c1snnc1O 114.7, C-H in methane (C) 104.7
  formed: O-C in COC(=O)C(=NO)c1snnc1O 90.9, H-H in hydrogen ([H][H]) 104.1

CC(=O)NCNC(=O)Cc1ccc(F)cc1 + hydrogen fluoride (F) → CC(=O)NCF + NC(=O)Cc1ccc(F)cc1: ΔH 10.6 kcal/mol
  broken: C-N in CC(=O)NCNC(=O)Cc1ccc(F)cc1 95.4, F-H in hydrogen fluoride (F) 136.3
  formed: C-F in CC(=O)NCF 109.3, N-H in NC(=O)Cc1ccc(F)cc1 111.8

CC(C)C1Oc2[nH]ncc2S1 + chlorine (ClCl) → hydrogen chloride (Cl) + CC(C)C1Oc2[nH]nc(Cl)c2S1: ΔH -27.4 kcal/mol
  broken: H-C in CC(C)C1Oc2[nH]ncc2S1 117.4, Cl-Cl in chlorine (ClCl) 57.8
  formed: H-Cl in hydrogen chloride (Cl) 103.0, C-Cl in CC(C)C1Oc2[nH]nc(Cl)c2S1 99.6

N#CC(=O)c1nc[nH]n1 + water (O) → N#CO + O=Cc1nc[nH]n1: ΔH 15.3 kcal/mol
  broken: C-C in N#CC(=O)c1nc[nH]n1 106.2, O-H in water (O) 118.6
  formed: C-O in N#CO 117.6, C-H in O=Cc1nc[nH]n1 91.9

CSCC(N)CC#N + hydrogen sulfide (S) → CSCS + N#CCCN: ΔH 8.0 kcal/mol
  broken: C-C in CSCC(N)CC#N 76.4, S-H in hydrogen sulfide (S) 90.9
  formed: C-S in CSCS 67.0, C-H in N#CCCN 92.3